Computed reaction energies (gas phase, 298.15 K, from a machine-learned potential, ±3 kJ/mol)

reaction: heat of reaction (kJ/mol)
C#CC=C(O)Cc1ccc(F)cc1 + ClCl (chlorine) -> C#CC=C(O)C(Cl)c1ccc(F)cc1 + Cl (hydrogen chloride): -108.6
C#CCC(O)=CCOC + O (water) -> C#CCC(O)C(O)COC: -31.2
C#CCC(O)=C[Si](C)(C)C + Cl (hydrogen chloride) -> C#CCC(O)(Cl)C[Si](C)(C)C: -59.8